## Bonds broken and formed, computed (gas phase, 298.15 K, bond dissociation enthalpies in kcal/mol, ±0.5 kcal/mol)

NCNC[N+](=O)[O-] + F -> O=[N+]([O-])CF + NCN: ΔH 15.1 kcal/mol
  broken: C-N in NCNC[N+](=O)[O-] 87.4, F-H in F 136.3
  formed: C-F in O=[N+]([O-])CF 108.8, N-H in NCN 99.8

CC(C)(C)CC(=N)O + OO -> N=C(O)CO + CC(C)(C)O: ΔH -53.6 kcal/mol
  broken: C-C in CC(C)(C)CC(=N)O 79.9, O-O in OO 50.1
  formed: C-O in N=C(O)CO 87.5, C-O in CC(C)(C)O 96.1

NCC(CS)c1ccc(Cl)cc1 + OO -> NCO + OC(CS)c1ccc(Cl)cc1: ΔH -57.2 kcal/mol
  broken: C-C in NCC(CS)c1ccc(Cl)cc1 69.5, O-O in OO 50.1
  formed: C-O in NCO 92.4, C-O in OC(CS)c1ccc(Cl)cc1 84.4

COS(=O)(=O)c1cccc(C(N)=O)c1 + Cl -> NC(=O)c1cccc(S(=O)(=O)OCCl)c1 + [H][H]: ΔH 17.2 kcal/mol
  broken: C-H in COS(=O)(=O)c1cccc(C(N)=O)c1 100.7, Cl-H in Cl 103.0
  formed: C-Cl in NC(=O)c1cccc(S(=O)(=O)OCCl)c1 82.4, H-H in [H][H] 104.1